## Proton affinities (calculated, isolated molecules, 298.15 K, ±0.4 kcal/mol)

### N#CC1C=C1

ion formed: atom; proton affinity (kcal/mol)
- [NH+]#CC1C=C1: N; 193.6

### N#CCC1C=C1

- [NH+]#CCC1C=C1: N; 193.0

### N#CCC1C=C1B(O)O

- [NH+]#CCC1C=C1B(O)O: N; 195.4
- N#CCC1C=C1B(O)[OH2+]: O; 194.5

### N#CCC1C=C1C1CC1

- [NH+]#CCC1C=C1C1CC1: N; 194.4

### NC(=O)C1=CC1

- NC(=[OH+])C1=CC1: O; 209.1

### NC(=O)C1C=C1

- NC(=[OH+])C1C=C1: O; 215.5